## Bond lengths and angles (calculated, isolated molecules, atoms numbered as in the SMILES, hydrogens last)

### CNc1nc(CCOCN(C)O)cc(NN)n1

| bond | length (Å) |
| --- | --- |
| C1-N2 | 1.445 |
| N2-C3 | 1.350 |
| C3:N4 | 1.336 |
| N4:C5 | 1.352 |
| C5-C6 | 1.506 |
| C6-C7 | 1.511 |
| C7-O8 | 1.419 |
| O8-C9 | 1.396 |
| C9-N10 | 1.452 |
| N10-C11 | 1.449 |
| N10-O12 | 1.436 |
| C5:C13 | 1.372 |
| C13:C14 | 1.410 |
| C14-N15 | 1.366 |
| N15-N16 | 1.406 |
| C14:N17 | 1.323 |
| N17:C3 | 1.351 |

| angle | value (degrees) |
| --- | --- |
| C1-N2-C3 | 124.0 |
| N2-C3-N4 | 117.8 |
| N2-C3-N17 | 115.1 |
| N4-C3-N17 | 127.1 |
| C3-N4-C5 | 115.7 |
| N4-C5-C6 | 117.1 |
| N4-C5-C13 | 122.2 |
| C6-C5-C13 | 120.6 |
| C5-C6-C7 | 113.2 |
| C6-C7-O8 | 107.0 |
| C7-O8-C9 | 114.2 |
| O8-C9-N10 | 111.1 |
| C9-N10-C11 | 110.4 |
| C9-N10-O12 | 106.4 |

### O/N=C/c1cccs1

| bond | length (Å) |
| --- | --- |
| O1-N2 | 1.397 |
| N2=C3 | 1.279 |
| C3-C4 | 1.447 |
| C4:C5 | 1.373 |
| C5:C6 | 1.419 |
| C6:C7 | 1.366 |
| C7:S8 | 1.712 |
| S8:C4 | 1.721 |

| angle | value (degrees) |
| --- | --- |
| O1-N2-C3 | 110.4 |
| N2-C3-C4 | 120.5 |
| C3-C4-C5 | 126.0 |
| C3-C4-S8 | 122.7 |
| C5-C4-S8 | 111.3 |
| C4-C5-C6 | 112.7 |
| C5-C6-C7 | 112.0 |
| C6-C7-S8 | 112.3 |
| C7-S8-C4 | 91.6 |

### CNC[N+](=O)[O-]

| bond | length (Å) |
| --- | --- |
| C1-N2 | 1.457 |
| N2-C3 | 1.402 |
| C3-N4 | 1.543 |
| N4=O5 | 1.219 |
| N4-O6 | 1.219 |

| angle | value (degrees) |
| --- | --- |
| C1-N2-C3 | 114.7 |
| N2-C3-N4 | 114.5 |
| C3-N4-O5 | 116.7 |
| C3-N4-O6 | 117.5 |
| O5-N4-O6 | 125.8 |